Calculated electron affinities of radicals (isolated molecules, 298.15 K, ±0.02 eV):

radical,anion,electron affinity (eV)
C#CC1[CH]C(=O)N(CO)C1,C#CC1[CH-]C(=O)N(CO)C1,2.100
C#CC1CC(=O)N(C[O])C1,C#CC1CC(=O)N(C[O-])C1,2.609
[C]#CC1CC(=O)N(CO)C1,[C-]#CC1CC(=O)N(CO)C1,3.359